Enthalpies of homolysis, calculated (gas phase, 298.15 K, some bonds left out, ±2 kJ/mol)

CC#CCC(=O)C=C(O)OC:

bond  radicals formed                               enthalpy of homolysis (kJ/mol)
C-C   methyl radical ([CH3]) + [C]#CCC(=O)C=C(O)OC  526
C-C   [CH2]C#CC + COC(O)=C[C]=O                     323
C-C   CC#CC[C]=O + [CH]=C(O)OC                      487
C-O   CC#CCC(=O)C=[C]OC + hydroxyl radical ([OH])   529
C-O   CC#CCC(=O)C=C([O])O + methyl radical ([CH3])  264
C-H   [CH2]C#CCC(=O)C=C(O)OC + hydrogen atom ([H])  380
C-H   CC#C[CH]C(=O)C=C(O)OC + hydrogen atom ([H])   348
C-H   CC#CCC(=O)[C]=C(O)OC + hydrogen atom ([H])    492
O-H   CC#CCC(=O)C=C([O])OC + hydrogen atom ([H])    365

OC1CN(F)CCO1:

bond  radicals formed                         enthalpy of homolysis (kJ/mol)
C-O   hydroxyl radical ([OH]) + FN1C[CH]OCC1  414
F-N   OC1C[N]CCO1 + fluorine atom ([F])       298
O-H   [O]C1CN(F)CCO1 + hydrogen atom ([H])    438
C-H   O[C]1CN(F)CCO1 + hydrogen atom ([H])    400
C-H   OC1CN(F)C[CH]O1 + hydrogen atom ([H])   406

CN(C)C(Cl)Nc1cc2ccccc2nn1:

bond  radicals formed                                      enthalpy of homolysis (kJ/mol)
C-N   methyl radical ([CH3]) + C[N]C(Cl)Nc1cc2ccccc2nn1    341
C-N   C[N]C + Cl[CH]Nc1cc2ccccc2nn1                        335
C-Cl  CN(C)[CH]Nc1cc2ccccc2nn1 + chlorine atom ([Cl])      335
C-N   CN(C)[CH]Cl + [NH]c1cc2ccccc2nn1                     315
C-H   [CH2]N(C)C(Cl)Nc1cc2ccccc2nn1 + hydrogen atom ([H])  396
C-H   CN(C)[C](Cl)Nc1cc2ccccc2nn1 + hydrogen atom ([H])    388
N-H   CN(C)C(Cl)[N]c1cc2ccccc2nn1 + hydrogen atom ([H])    394
C-H   CN(C)C(Cl)Nc1[c]c2ccccc2nn1 + hydrogen atom ([H])    469
C-H   CN(C)C(Cl)Nc1cc2[c]cccc2nn1 + hydrogen atom ([H])    474
C-H   CN(C)C(Cl)Nc1cc2c[c]ccc2nn1 + hydrogen atom ([H])    472
C-H   CN(C)C(Cl)Nc1cc2cc[c]cc2nn1 + hydrogen atom ([H])    474
C-H   CN(C)C(Cl)Nc1cc2ccc[c]c2nn1 + hydrogen atom ([H])    482

C=CC(O)CCF:

bond  radicals formed                       enthalpy of homolysis (kJ/mol)
C-C   vinyl radical ([CH]=C) + O[CH]CCF     403
C-O   C=C[CH]CCF + hydroxyl radical ([OH])  344
C-C   C=C[CH]O + [CH2]CF                    304
C-C   [CH2]C(O)C=C + [CH2]F                 392
C-F   [CH2]CC(O)C=C + fluorine atom ([F])   475
C-H   [CH]=CC(O)CCF + hydrogen atom ([H])   467
C-H   C=[C]C(O)CCF + hydrogen atom ([H])    457
C-H   C=C[C](O)CCF + hydrogen atom ([H])    332
O-H   C=CC([O])CCF + hydrogen atom ([H])    447
C-H   C=CC(O)[CH]CF + hydrogen atom ([H])   427
C-H   C=CC(O)C[CH]F + hydrogen atom ([H])   418

CN(C)COCN(C)C:

bond  radicals formed                          enthalpy of homolysis (kJ/mol)
C-N   methyl radical ([CH3]) + C[N]COCN(C)C    333
C-N   C[N]C + [CH2]OCN(C)C                     334
C-O   [CH2]N(C)C + CN(C)C[O]                   337
C-H   [CH2]N(C)COCN(C)C + hydrogen atom ([H])  386
C-H   CN(C)[CH]OCN(C)C + hydrogen atom ([H])   389

CN(C)N=O:

bond  radicals formed                     enthalpy of homolysis (kJ/mol)
C-N   methyl radical ([CH3]) + C[N]N=O    286
N-N   C[N]C + [N]=O                       192
C-H   [CH2]N(C)N=O + hydrogen atom ([H])  375

CC(=O)NCC(C)C(C)(C)C:

bond  radicals formed                                 enthalpy of homolysis (kJ/mol)
C-C   methyl radical ([CH3]) + CC(CN[C]=O)C(C)(C)C    369
C-N   acetyl radical (C[C]=O) + CC(C[NH])C(C)(C)C     403
C-N   CC([NH])=O + [CH2]C(C)C(C)(C)C                  399
C-C   [CH2]NC(C)=O + C[CH]C(C)(C)C                    337
C-C   CC(=O)NC[CH]C(C)(C)C + methyl radical ([CH3])   368
C-C   C[CH]CNC(C)=O + tert-butyl radical (C[C](C)C)   348
C-C   C[C](C)C(C)CNC(C)=O + methyl radical ([CH3])    356
C-H   [CH2]C(=O)NCC(C)C(C)(C)C + hydrogen atom ([H])  413
N-H   CC(=O)[N]CC(C)C(C)(C)C + hydrogen atom ([H])    447
C-H   CC(=O)N[CH]C(C)C(C)(C)C + hydrogen atom ([H])   386
C-H   C[C](CNC(C)=O)C(C)(C)C + hydrogen atom ([H])    407
C-H   [CH2]C(CNC(C)=O)C(C)(C)C + hydrogen atom ([H])  423
C-H   [CH2]C(C)(C)C(C)CNC(C)=O + hydrogen atom ([H])  423

N#Cc1cccc(C2CC2)n1:

bond  radicals formed                              enthalpy of homolysis (kJ/mol)
C-C   [C]#N + [c]1cccc(C2CC2)n1                    537
C-C   N#Cc1ccc[c]n1 + [CH]1CC1                     471
C-H   N#Cc1[c]ccc(C2CC2)n1 + hydrogen atom ([H])   482
C-H   N#Cc1c[c]cc(C2CC2)n1 + hydrogen atom ([H])   472
C-H   N#Cc1cc[c]c(C2CC2)n1 + hydrogen atom ([H])   475
C-H   N#Cc1cccc([C]2CC2)n1 + hydrogen atom ([H])   425
C-H   N#Cc1cccc(C2[CH]C2)n1 + hydrogen atom ([H])  462